Isomers, calculated (gas phase, 298.15 K):

C9H11F2N3O4S (±3 kJ/mol):

isomer: ΔH relative to the lowest isomer listed (kJ/mol)
NS(=O)(=O)[C@]1(C(=O)n2cncc2C(F)F)CCOC1: 83
COC(=O)[C@H](Oc1csc(NN)c1)C(F)(F)C(N)=O: 135
COC(=O)N[C@H](c1cc(C(F)F)ncn1)S(C)(=O)=O: 0

C10H18O (±0.9 kJ/mol):

C=CC[C@H]1CC[C@H](CCO)C1: 0
C=CC[C@H]1CC[C@@H](CCO)C1: 0

C14H17F2N5O3 (±1.4 kJ/mol):

O=C[C@H]1NC[C@]2(C(=O)Oc3cccc(C(F)F)n3)CNCN[C@@H]2N1: 0
O=C[C@H]1NC[C@@]2(C(=O)Oc3cccc(C(F)F)n3)CNCN[C@@H]2N1: 0
O=C[C@H]1NC[C@]2(C(=O)Oc3cccc(C(F)F)n3)CNCN[C@H]2N1: 14
O=C[C@H]1NC[C@@]2(C(=O)Oc3cccc(C(F)F)n3)CNCN[C@H]2N1: 17